# Bond lengths and angles, computed (gas phase, atoms numbered as in the SMILES, hydrogens last)

## NC[C@H](O)/C=C\C(=O)CCl

bond: length (Å)
N1-C2: 1.463
C2-C3: 1.529
C3-O4: 1.415
C3-C5: 1.492
C5=C6: 1.341
C6-C7: 1.473
C7=O8: 1.216
C7-C9: 1.519
C9-Cl10: 1.782
N1-H11: 1.009
N1-H12: 1.012
C2-H13: 1.090
C2-H14: 1.091
C3-H15: 1.094
O4-H16: 0.966
C5-H17: 1.084
C6-H18: 1.081
C9-H19: 1.084
C9-H20: 1.088

angle: value (degrees)
N1-C2-C3: 107.6
C2-C3-O4: 109.5
C2-C3-C5: 111.0
O4-C3-C5: 107.4
C3-C5-C6: 127.6
C5-C6-C7: 124.2
C6-C7-O8: 124.2
C6-C7-C9: 116.6
O8-C7-C9: 119.2
C7-C9-Cl10: 110.5

## NC[C@H](O)/C=C/C(=O)S

bond: length (Å)
N1-C2: 1.462
C2-C3: 1.527
C3-O4: 1.407
C3-C5: 1.489
C5=C6: 1.334
C6-C7: 1.482
C7=O8: 1.207
C7-S9: 1.784
N1-H10: 1.011
N1-H11: 1.009
C2-H12: 1.090
C2-H13: 1.094
C3-H14: 1.101
O4-H15: 0.966
C5-H16: 1.085
C6-H17: 1.080
S9-H18: 1.337

angle: value (degrees)
N1-C2-C3: 108.0
C2-C3-O4: 109.8
C2-C3-C5: 111.0
O4-C3-C5: 110.4
C3-C5-C6: 124.0
C5-C6-C7: 119.4
C6-C7-O8: 124.4
C6-C7-S9: 117.0
O8-C7-S9: 118.6

## NC[C@H](O)/C=C/C(=O)[N+](=O)[O-]

bond: length (Å)
N1-C2: 1.460
C2-C3: 1.530
C3-O4: 1.403
C3-C5: 1.487
C5=C6: 1.338
C6-C7: 1.462
C7=O8: 1.186
C7-N9: 1.564
N9=O10: 1.211
N9-O11: 1.223
N1-H12: 1.009
N1-H13: 1.011
C2-H14: 1.090
C2-H15: 1.094
C3-H16: 1.101
O4-H17: 0.967
C5-H18: 1.085
C6-H19: 1.076

angle: value (degrees)
N1-C2-C3: 107.9
C2-C3-O4: 109.9
C2-C3-C5: 110.7
O4-C3-C5: 110.4
C3-C5-C6: 123.9
C5-C6-C7: 118.0
C6-C7-O8: 129.9
C6-C7-N9: 113.8
O8-C7-N9: 116.4
C7-N9-O10: 116.3
C7-N9-O11: 116.9
O10-N9-O11: 126.7